**Effects of one substituent (computed, gas phase, 298.15 K, ±0.5 kcal/mol)**

Bond dissociation enthalpy

substituent	molecule	product	bond dissociation enthalpy (kcal/mol)
cyano	CS(=O)(=O)CC(=O)CC#N	CS(=O)(=O)C[C]=O + [CH2]C#N	77.1
chloro	CS(=O)(=O)CC(=O)CCl	CS(=O)(=O)C[C]=O + [CH2]Cl	82.8
trifluoromethoxy	CS(=O)(=O)CC(=O)COC(F)(F)F	CS(=O)(=O)C[C]=O + [CH2]OC(F)(F)F	84.1
acetoxy	CC(=O)OCC(=O)CS(C)(=O)=O	[CH2]OC(C)=O + CS(=O)(=O)C[C]=O	85.9
carboxy	CS(=O)(=O)CC(=O)CC(=O)O	CS(=O)(=O)C[C]=O + [CH2]C(=O)O	82.1

substituent	molecule	product	bond dissociation enthalpy (kcal/mol)
mercapto	CC(=O)c1ccc(S)cc1	CC(=O)c1[c]cc(S)cc1 + [H]	111.9
methylsulfonyl	CC(=O)c1ccc(S(C)(=O)=O)cc1	CC(=O)c1[c]cc(S(C)(=O)=O)cc1 + [H]	112.3
fluoro	CC(=O)c1ccc(F)cc1	CC(=O)c1[c]cc(F)cc1 + [H]	112.1
H	CC(=O)c1ccccc1	CC(=O)c1[c]cccc1 + [H]	111.8
cyclopropyl	CC(=O)c1ccc(C2CC2)cc1	CC(=O)c1[c]cc(C2CC2)cc1 + [H]	111.7

Imine formation with methylamine with CN

substituent	molecule	product	reaction enthalpy (kcal/mol)
hydroxy	C#Cc1cccc(C(=O)CO)c1	C#Cc1cccc(C(CO)=NC)c1 + O	-0.4
methoxy	C#Cc1cccc(C(=O)COC)c1	C#Cc1cccc(C(COC)=NC)c1 + O	0.1
acetoxy	C#Cc1cccc(C(=O)COC(C)=O)c1	C#Cc1cccc(C(COC(C)=O)=NC)c1 + O	0.2
isopropyl	C#Cc1cccc(C(=O)CC(C)C)c1	C#Cc1cccc(C(CC(C)C)=NC)c1 + O	0.0
tert-butyl	C#Cc1cccc(C(=O)CC(C)(C)C)c1	C#Cc1cccc(C(CC(C)(C)C)=NC)c1 + O	0.7